# Computed isomers (isolated molecules, 298.15 K, from a machine-learned potential, ±0.3 kcal/mol)

## C13H14

isomer: ΔH relative to the lowest isomer listed (kcal/mol)
C#CC[C@H]1CC[C@@H]1c1ccccc1: 0.0
C#CC[C@H]1CC[C@H]1c1ccccc1: 1.5

## C17H21ClN2S3

C[C@H](c1nccs1)[C@H]1CCc2sccc2[C@@H]1S[C@H]1CCN[C@@H]1Cl: 0.0
C[C@H](c1nccs1)[C@H]1CCc2sccc2[C@H]1S[C@@H]1CCN[C@H]1Cl: 1.3
C[C@H](c1nccs1)[C@H]1CCc2sccc2[C@@H]1S[C@@H]1CCN[C@H]1Cl: 1.5
C[C@H](c1nccs1)[C@H]1CCc2sccc2[C@@H]1S[C@@H]1CCN[C@@H]1Cl: 1.7

## C11H15N5O2

CO[C@]1(C)C[C@@H](C(N)=O)[C@H](C#N)Cc2nn[nH]c21: 0.0
CO[C@]1(C)C[C@H](C(N)=O)[C@H](C#N)Cc2nn[nH]c21: 0.1
CO[C@]1(C)C[C@@H](C(N)=O)[C@@H](C#N)Cc2nn[nH]c21: 0.3
CO[C@]1(C)C[C@H](C(N)=O)[C@@H](C#N)Cc2nn[nH]c21: 0.8